**Bond dissociation enthalpies (computed, isolated molecules, 298.15 K, from a machine-learned potential, ±0.02 eV)**

**CS(=O)(=O)c1ccc(N)s1**

| bond | radicals formed | bond dissociation enthalpy (eV) |
| --- | --- | --- |
| C-S | methyl radical, [CH3] + Nc1ccc([S](=O)=O)s1 | 3.120 |
| C-S | C[S](=O)=O + Nc1cc[c]s1 | 3.820 |
| C-N | CS(=O)(=O)c1cc[c]s1 + amino radical, [NH2] | 4.616 |
| C-H | [CH2]S(=O)(=O)c1ccc(N)s1 + hydrogen atom, [H] | 4.482 |
| C-H | CS(=O)(=O)c1[c]cc(N)s1 + hydrogen atom, [H] | 5.068 |
| C-H | CS(=O)(=O)c1c[c]c(N)s1 + hydrogen atom, [H] | 5.055 |
| N-H | CS(=O)(=O)c1ccc([NH])s1 + hydrogen atom, [H] | 3.634 |

**CC(=O)CN1CC1c1ccc(Cl)cc1**

| bond | radicals formed | bond dissociation enthalpy (eV) |
| --- | --- | --- |
| C-C | methyl radical, [CH3] + O=[C]CN1CC1c1ccc(Cl)cc1 | 3.738 |
| C-C | acetyl radical, C[C]=O + [CH2]N1CC1c1ccc(Cl)cc1 | 3.428 |
| C-N | [CH2]C(C)=O + Clc1ccc(C2C[N]2)cc1 | 3.229 |
| C-C | CC(=O)CN1[CH]C1 + Clc1cc[c]cc1 | 4.841 |
| C-Cl | CC(=O)CN1CC1c1cc[c]cc1 + chlorine atom, [Cl] | 4.214 |
| C-H | [CH2]C(=O)CN1CC1c1ccc(Cl)cc1 + hydrogen atom, [H] | 4.149 |
| C-H | CC(=O)[CH]N1CC1c1ccc(Cl)cc1 + hydrogen atom, [H] | 3.707 |
| C-H | CC(=O)CN1[CH]C1c1ccc(Cl)cc1 + hydrogen atom, [H] | 4.551 |
| C-H | CC(=O)CN1C[C]1c1ccc(Cl)cc1 + hydrogen atom, [H] | 4.230 |
| C-H | CC(=O)CN1CC1c1[c]cc(Cl)cc1 + hydrogen atom, [H] | 4.905 |
| C-H | CC(=O)CN1CC1c1c[c]c(Cl)cc1 + hydrogen atom, [H] | 4.959 |